Computed forces (±9 kJ/mol/nm), one bond to hydrogen stretched or pressed. Atoms in the order of the SMILES, hydrogens last

molecule	bond	relaxed length (nm)	length (nm)	force on H, away from its neighbour (kJ/mol/nm)	energy above the relaxed shape (kJ/mol)
O=C(CF)C(=O)Cc1cccs1	C3–H13	0.1090	0.1417	-4317	95.9